A relaxed molecule: computed positions (Å); atoms in no particular order

Positions:
H1 -3.230 0.970 -2.034
C2 -1.031 -0.910 0.546
C3 -0.492 -0.420 -0.637
H4 -0.814 0.599 -2.497
O5 1.388 -0.711 -2.383
O6 1.091 0.720 2.018
N7 2.292 0.783 1.860
C8 -2.384 -0.713 0.791
C9 -3.169 -0.033 -0.134
H10 -2.823 -1.089 1.703
C11 -1.264 0.252 -1.579
H12 3.452 1.608 0.335
O13 3.141 0.893 2.727
O14 1.736 -1.682 -0.125
H15 3.451 -0.187 0.431
H16 -4.220 0.120 0.065
C17 2.849 0.716 0.455
O18 1.843 0.738 -0.499
S19 1.201 -0.674 -0.978
H20 -0.402 -1.432 1.251
C21 -2.614 0.450 -1.316

Bonds of each atom but hydrogen, with their lengths:
C2: C3 1.389, C8 1.389, H20 1.079
C3: C2 1.389, C11 1.391, S19 1.746
O5: S19 1.418
O6: N7 1.213
N7: O6 1.213, O13 1.218, C17 1.513
C8: C2 1.389, C9 1.391, H10 1.080
C9: C8 1.391, H16 1.081, C21 1.392
C11: C3 1.391, H4 1.080, C21 1.390
O13: N7 1.218
O14: S19 1.425
C17: N7 1.513, H12 1.083, H15 1.086, O18 1.387
O18: C17 1.387, S19 1.623
S19: C3 1.746, O5 1.418, O14 1.425, O18 1.623
C21: H1 1.080, C9 1.392, C11 1.390

Double bonds: O5=S19, O6=N7, O14=S19
Aromatic bonds: C2:C3, C2:C8, C3:C11, C8:C9, C9:C21, C11:C21

SMILES: O=[N+]([O-])COS(=O)(=O)c1ccccc1

Atoms in the order of the SMILES: O6, N7, O13, C17, O18, S19, O5, O14, C3, C2, C8, C9, C21, C11